Calculated positions (Å), a relaxed molecule. Atoms in no particular order

22
C8H13N
C -0.227 0.397 0.323
C 1.698 -0.372 1.918
C 3.049 0.268 1.538
C 1.182 -0.030 0.496
C -3.345 -0.254 -1.579
H -0.567 1.212 0.959
C -1.094 -0.149 -0.545
H 1.413 -0.852 -0.185
H 3.731 -0.471 1.119
N -3.105 -1.310 -2.451
H 2.804 1.185 -0.531
H -0.733 -0.968 -1.161
H -4.362 0.113 -1.602
H 1.939 1.996 0.791
H 3.573 0.845 2.297
H 1.680 -1.417 2.224
C -2.471 0.268 -0.699
H -2.832 1.056 -0.051
H -3.680 -1.308 -3.275
C 2.307 1.036 0.425
H -2.139 -1.474 -2.677
H 1.175 0.226 2.663

Bonds of each atom but hydrogen, with their lengths:
C1: C4 1.482, H6 1.088, C7 1.343
C2: C3 1.542, C4 1.551, H16 1.089, H22 1.089
C3: C2 1.542, H9 1.089, H15 1.088, C20 1.542
C4: C1 1.482, C2 1.551, H8 1.092, C20 1.551
C5: N10 1.390, H13 1.081, C17 1.346
C7: C1 1.343, H12 1.087, C17 1.447
N10: C5 1.390, H19 1.005, H21 1.006
C17: C5 1.346, C7 1.447, H18 1.082
C20: C3 1.542, C4 1.551, H11 1.088, H14 1.091

Double bonds: C1=C7, C5=C17

SMILES: N/C=C\C=C\C1CCC1

Atoms in the order of the SMILES: N10, C5, C17, C7, C1, C4, C20, C3, C2